**Conformers (calculated, isolated molecules, atoms numbered as in the SMILES, hydrogens last, from a machine-learned potential, ±0.004 eV)**

O=C([C@H]1CCCNC1)[C@@H]1CCCCN1

conformer	shape	ΔE (eV)
1	O1-C2-C3-C4 -30°; O1-C2-C9-C10 92°; C2 on C3 equatorial; C2 on C9 equatorial	0.000
2	O1-C2-C3-C4 7°; O1-C2-C9-C10 131°; C2 on C3 axial; C2 on C9 equatorial	0.009
3	O1-C2-C3-C4 108°; O1-C2-C9-C10 79°; C2 on C3 equatorial; C2 on C9 equatorial	0.071
4	O1-C2-C3-C4 -23°; O1-C2-C9-C10 -66°; C2 on C3 equatorial; C2 on C9 equatorial	0.097
5	O1-C2-C3-C4 -23°; O1-C2-C9-C10 -143°; C2 on C3 axial; C2 on C9 equatorial	0.172

CS(=O)(=O)C1=CC(=O)OC1=O

conformer	shape	ΔE (eV)
1	C1-S2-C5-C6 -133°	0.000
2	C1-S2-C5-C6 0°	0.178

C=CO[C@H](O)/C=C\C(N)=O

conformer	shape	ΔE (eV)
1	C1-C2-O3-C4 -174°; C2-O3-C4-O5 -67°; O3-C4-O5-H15 170°; O3-C4-C6-C7 -170°; C6-C7-C8-N9 166°; hydrogen bond O5-H···O10 1.95 Å	0.000
2	C1-C2-O3-C4 -172°; C2-O3-C4-O5 -63°; O3-C4-O5-H15 -67°; O3-C4-C6-C7 70°; C6-C7-C8-N9 -159°; hydrogen bond O5-H···O10 1.73 Å	0.003
3	C1-C2-O3-C4 177°; C2-O3-C4-O5 -67°; O3-C4-O5-H15 -65°; O3-C4-C6-C7 -164°; C6-C7-C8-N9 -28°; hydrogen bond N9-H···O5 2.03 Å	0.062
4	C1-C2-O3-C4 -4°; C2-O3-C4-O5 -161°; O3-C4-O5-H15 -67°; O3-C4-C6-C7 60°; C6-C7-C8-N9 -152°; hydrogen bond O5-H···O10 1.78 Å	0.064
5	C1-C2-O3-C4 -1°; C2-O3-C4-O5 -161°; O3-C4-O5-H15 66°; O3-C4-C6-C7 -128°; C6-C7-C8-N9 -174°	0.096